Electron affinities of radicals (computed, isolated molecules, 298.15 K, from a machine-learned potential, ±0.02 eV)

| radical | anion | electron affinity (eV) |
| --- | --- | --- |
| CC(=O)[C]1CC(Br)CO1 | CC(=O)[C-]1CC(Br)CO1 | 1.429 |
| CC(=O)[C]1CC(C#N)CO1 | CC(=O)[C-]1CC(C#N)CO1 | 1.574 |
| C=CC1CO[C](S(C)(=O)=O)C1 | C=CC1CO[C-](S(C)(=O)=O)C1 | 1.623 |
| CC(=O)[C]1CC(C(=O)O)CO1 | CC(=O)[C-]1CC(C(=O)O)CO1 | 1.879 |
| CC(=O)C1C[C](C#N)CO1 | CC(=O)C1C[C-](C#N)CO1 | 1.971 |
| CC(=O)C1C[C](C(=O)O)CO1 | CC(=O)C1C[C-](C(=O)O)CO1 | 2.140 |
| [CH2]C(=O)C1CC(Br)CO1 | [CH2-]C(=O)C1CC(Br)CO1 | 2.297 |
| [CH2]S(=O)(=O)C1CC(C=C)CO1 | C=CC1COC(S([CH2-])(=O)=O)C1 | 2.356 |
| [CH2]C(=O)C1CC(C#N)CO1 | [CH2-]C(=O)C1CC(C#N)CO1 | 2.429 |
| CC(=O)C1CC(C([O])=O)CO1 | CC(=O)C1CC(C(=O)[O-])CO1 | 3.904 |